Geometry (calculated, isolated molecules, Å, at the energy minimum)

24
C8H13NO2
H -1.987 0.205 0.906
C 2.185 -2.515 0.474
H -2.004 3.784 -1.166
H 3.381 -5.064 -1.006
O 2.919 -2.989 -1.783
O 3.020 -4.605 -0.237
H -3.712 3.210 0.326
C 2.729 -3.352 -0.654
C 0.407 -0.773 0.336
C 1.633 -1.206 0.016
C -1.331 2.988 -0.855
H -0.527 3.424 -0.248
H -2.525 3.084 1.639
C -1.403 0.863 0.271
N -2.085 1.993 -0.129
C -3.024 2.535 0.832
C -0.152 0.497 -0.077
H 3.018 -2.377 1.171
H -0.227 -1.407 0.951
H 1.437 -3.101 1.008
H 0.465 1.138 -0.693
H 2.275 -0.599 -0.611
H -3.600 1.724 1.272
H -0.889 2.542 -1.744
SMILES: CN(C)/C=C/C=C/CC(=O)O

24
C8H13NO2
C -0.409 -0.547 -1.659
H 1.673 1.372 1.643
H -0.643 2.048 -1.200
H -2.024 -4.181 0.602
H -0.587 -2.300 -2.795
H 0.655 2.362 2.712
C -0.232 -1.862 -1.874
H -0.884 0.034 -2.443
H 0.377 -0.388 0.367
H 1.298 -2.320 -0.426
C -0.524 -3.137 0.234
C 0.343 3.661 0.521
C 0.427 -2.788 -0.879
H 1.404 3.772 0.264
C 0.640 1.660 1.882
H 0.097 0.768 2.187
O -1.430 -4.061 -0.149
N -0.022 2.280 0.757
H 0.736 -3.706 -1.375
C -0.233 1.503 -0.356
O -0.524 -2.651 1.335
H -0.252 4.058 -0.299
H 0.140 4.251 1.413
C -0.028 0.171 -0.464
SMILES: CN(C)/C=C/C=C\CC(=O)O

24
C8H13NO2
O -1.000 -1.056 1.666
C 0.980 1.166 -0.540
H 3.011 0.750 1.231
H 1.002 -1.453 -0.955
C 0.158 1.131 -1.596
H -0.315 -0.531 1.183
H 2.671 -0.981 -0.560
H 0.212 1.975 -2.272
C -2.221 -0.777 1.195
N 1.147 0.131 0.417
H -1.631 1.108 0.336
H -3.299 0.592 0.010
C 1.977 0.557 1.540
H -0.628 -0.420 -2.916
H 1.683 -1.878 0.617
H -2.463 -1.128 -1.613
H 1.978 -0.224 2.297
H 1.563 1.461 1.978
C -2.265 0.259 0.083
C 1.661 -1.117 -0.161
H 1.593 2.047 -0.380
C -1.835 -0.335 -1.226
O -3.200 -1.331 1.618
C -0.780 0.053 -1.952
SMILES: CN(C)/C=C\C=C/CC(=O)O

21
C7H12FN
H 2.056 -3.626 0.124
H 0.900 1.010 0.199
C 1.179 -3.041 0.391
H 3.362 -1.690 0.318
H -2.676 3.781 -1.263
H -0.690 -1.532 -0.477
H -0.610 3.040 0.045
F -3.245 3.599 0.644
C 0.057 0.395 -0.088
C 0.183 -0.943 -0.216
H 1.053 -3.077 1.480
H -3.462 2.245 -0.832
H 2.727 -0.145 -0.254
C -2.739 2.994 -0.511
H -2.041 0.417 -0.611
C 2.518 -1.008 0.376
H 2.412 -0.664 1.413
C -1.418 2.375 -0.238
C -1.206 1.054 -0.331
H 0.306 -3.496 -0.072
N 1.334 -1.686 -0.098
SMILES: CN(C)/C=C/C=C/CF

21
C7H12FN
H 0.308 -2.288 -2.635
F -1.372 4.028 0.796
H 2.347 -0.270 -0.147
H -2.272 -0.135 1.183
C 0.614 -2.694 -1.664
C 1.988 -0.779 -1.039
C -0.307 0.185 0.377
C -1.750 1.834 1.591
N 0.889 -1.651 -0.696
H -0.654 3.400 2.554
H -0.183 -3.333 -1.291
H 1.506 -3.301 -1.808
H -1.033 -1.764 0.053
C -0.820 2.992 1.557
C -0.202 -1.081 -0.085
H 1.700 -0.023 -1.780
H 0.140 2.744 1.112
C -1.498 0.618 1.074
H 0.500 0.886 0.222
H -2.703 2.009 2.071
H 2.800 -1.377 -1.446
SMILES: CN(C)/C=C/C=C\CF

22
C7H13NO
H 2.471 -0.370 -2.078
C -1.946 0.971 1.268
C 0.482 -1.664 0.437
C 0.268 -0.399 -2.325
H 2.614 -1.406 0.045
H -1.994 0.879 2.360
H -0.479 -1.144 -2.038
H 0.436 -0.480 -3.397
H -0.484 0.927 -1.163
H 0.543 1.173 2.329
C 0.439 1.281 1.243
O -0.225 0.914 -2.098
C 1.629 -1.226 -0.374
C -0.530 -0.906 0.887
C 1.551 -0.666 -1.589
H 1.362 0.972 0.763
N -0.680 0.490 0.734
H -2.071 2.020 1.004
H -2.767 0.408 0.829
H 0.263 2.329 1.007
H -1.334 -1.392 1.430
H 0.453 -2.708 0.724
SMILES: CN(C)/C=C\C=C/CO